# Calculated bond dissociation enthalpies (gas phase, 298.15 K, from a machine-learned potential, ±0.5 kcal/mol)

## O=Cc1cscc1Br

bond: radicals formed | bond dissociation enthalpy (kcal/mol)
C-H: O=Cc1[c]scc1Br + hydrogen atom ([H]) | 119.5
C-H: O=Cc1cs[c]c1Br + hydrogen atom ([H]) | 119.5
C-C: formyl radical ([CH]=O) + Brc1[c]csc1 | 101.7
C-H: O=[C]c1cscc1Br + hydrogen atom ([H]) | 91.2
C-Br: O=Cc1[c]csc1 + bromine atom ([Br]) | 83.1

## O=Cc1cscc1C(=O)O

C-H: O=Cc1cs[c]c1C(=O)O + hydrogen atom ([H]) | 119.5
C-H: O=Cc1[c]scc1C(=O)O + hydrogen atom ([H]) | 118.2
O-H: [O]C(=O)c1cscc1C=O + hydrogen atom ([H]) | 111.1
C-O: O=[C]c1cscc1C=O + hydroxyl radical ([OH]) | 110.1
C-C: O=Cc1[c]csc1 + O=[C]O | 109.1
C-C: formyl radical ([CH]=O) + O=C(O)c1[c]csc1 | 101.4
C-H: O=[C]c1cscc1C(=O)O + hydrogen atom ([H]) | 93.1

## O=Cc1cscc1CO

C-H: O=Cc1cs[c]c1CO + hydrogen atom ([H]) | 118.2
C-H: O=Cc1[c]scc1CO + hydrogen atom ([H]) | 118.2
O-H: [O]Cc1cscc1C=O + hydrogen atom ([H]) | 106.7
C-C: O=Cc1[c]csc1 + [CH2]O | 105.8
C-C: formyl radical ([CH]=O) + OCc1[c]csc1 | 104.9
C-H: O=[C]c1cscc1CO + hydrogen atom ([H]) | 91.9
C-O: [CH2]c1cscc1C=O + hydroxyl radical ([OH]) | 84.5
C-H: O=Cc1cscc1[CH]O + hydrogen atom ([H]) | 81.5

## O=Cc1cscc1Cl

C-H: O=Cc1cs[c]c1Cl + hydrogen atom ([H]) | 119.7
C-H: O=Cc1[c]scc1Cl + hydrogen atom ([H]) | 119.6
C-C: formyl radical ([CH]=O) + Clc1[c]csc1 | 101.8
C-Cl: O=Cc1[c]csc1 + chlorine atom ([Cl]) | 97.5
C-H: O=[C]c1cscc1Cl + hydrogen atom ([H]) | 91.2

## O=Cc1cscc1F

C-F: O=Cc1[c]csc1 + fluorine atom ([F]) | 124.9
C-H: O=Cc1cs[c]c1F + hydrogen atom ([H]) | 120.4
C-H: O=Cc1[c]scc1F + hydrogen atom ([H]) | 119.7
C-C: formyl radical ([CH]=O) + Fc1[c]csc1 | 101.7
C-H: O=[C]c1cscc1F + hydrogen atom ([H]) | 91.2

## O=Cc1cscc1O

C-H: O=Cc1cs[c]c1O + hydrogen atom ([H]) | 120.1
C-H: O=Cc1[c]scc1O + hydrogen atom ([H]) | 118.0
C-O: O=Cc1[c]csc1 + hydroxyl radical ([OH]) | 117.5
C-C: formyl radical ([CH]=O) + Oc1[c]csc1 | 107.6
C-H: O=[C]c1cscc1O + hydrogen atom ([H]) | 92.7
O-H: [O]c1cscc1C=O + hydrogen atom ([H]) | 89.5

## O=Cc1cscc1[N+](=O)[O-]

C-H: O=Cc1cs[c]c1[N+](=O)[O-] + hydrogen atom ([H]) | 120.4
C-H: O=Cc1[c]scc1[N+](=O)[O-] + hydrogen atom ([H]) | 120.1
C-C: formyl radical ([CH]=O) + O=[N+]([O-])c1[c]csc1 | 100.1
C-H: O=[C]c1cscc1[N+](=O)[O-] + hydrogen atom ([H]) | 92.1
C-N: O=Cc1[c]csc1 + O=[N+][O-] | 71.6

## O=[N+]([O-])c1ccsc1

C-H: O=[N+]([O-])c1[c]scc1 + hydrogen atom ([H]) | 120.8
C-H: O=[N+]([O-])c1c[c]sc1 + hydrogen atom ([H]) | 118.4
C-H: O=[N+]([O-])c1[c]csc1 + hydrogen atom ([H]) | 118.2
C-N: O=[N+][O-] + [c]1ccsc1 | 74.7